**Calculated reaction enthalpies from bond strengths (isolated molecules, 298.15 K, bond dissociation enthalpies in kcal/mol, ±0.5 kcal/mol)**

CC1(C#N)NC1Br + N (ammonia) -> CC1(C#N)NC1N + Br (hydrogen bromide)
Broken: C-Br in CC1(C#N)NC1Br 73.1, N-H in N (ammonia) 107.2
Formed: C-N in CC1(C#N)NC1N 94.7, Br-H in Br (hydrogen bromide) 87.2
ΔH = 180.3 - 181.9 = -1.6 kcal/mol

CC1(C#N)NCCC1N + Cl (hydrogen chloride) -> CCl (chloromethane) + N#CC1NCCC1N
Broken: C-C in CC1(C#N)NCCC1N 74.2, Cl-H in Cl (hydrogen chloride) 103.0
Formed: C-Cl in CCl (chloromethane) 83.6, C-H in N#CC1NCCC1N 81.3
ΔH = 177.2 - 164.9 = 12.3 kcal/mol